**Vibrations of O=[N+]([O-])/N=C\C=C/c1ccc([N+](=O)[O-])cc1, C9H7N3O4, calculated (gas phase, harmonic)**

Harmonic vibrations (cm^-1): 25, 36, 46, 52, 82, 118, 138, 181, 254, 275, 325, 344, 416, 436, 487, 507, 530, 604, 622, 636, 651, 696, 720, 762, 797, 815, 857, 868, 872, 884, 892, 979, 990, 1002, 1009, 1034, 1102, 1124, 1134, 1200, 1219, 1267, 1330, 1342, 1347, 1356, 1385, 1430, 1450, 1533, 1586, 1627, 1641, 1648, 1652, 1680, 3163, 3178, 3190, 3193, 3198, 3236, 3236
Zero-point energy: 100.6 kcal/mol
Entropy at 298.15 K (vibrations below 60 cm^-1 counted as 60): 498.0 J/(mol K)
Rotational constants (GHz): 1.740, 0.188, 0.177